**Bond strengths of C#CCOC(=S)CCC, computed (isolated molecules, 298.15 K, ±2 kJ/mol)**

bond: radicals formed, bond dissociation enthalpy (kJ/mol)
- C-H: [C]#CCOC(=S)CCC + hydrogen atom ([H]), 560
- C-C: [C]#C + [CH2]OC(=S)CCC, 507
- C-H: C#CCOC(=S)CC[CH2] + hydrogen atom ([H]), 425
- C-H: C#CCOC(=S)C[CH]C + hydrogen atom ([H]), 413
- C-O: C#CC[O] + CCC[C]=S, 400
- C-C: C#CCOC(=S)C[CH2] + methyl radical ([CH3]), 378
- C-C: C#CCO[C]=S + [CH2]CC, 377
- C-H: C#C[CH]OC(=S)CCC + hydrogen atom ([H]), 368
- C-H: C#CCOC(=S)[CH]CC + hydrogen atom ([H]), 366
- C-C: C#CCOC([CH2])=S + ethyl radical ([CH2]C), 329
- C-O: C#C[CH2] + CCCC([O])=S, 207